**Calculated bond strengths (isolated molecules, 298.15 K, some bonds left out, ±2 kJ/mol)**

C=COC(C=CS(C)=O)CF

bond,radicals formed,bond dissociation enthalpy (kJ/mol)
C-O,vinyl radical ([CH]=C) + CS(=O)C=CC([O])CF,429
C-O,C=C[O] + CS(=O)C=C[CH]CF,220
C-C,C=CO[CH]CF + [CH]=CS(C)=O,410
C-S,[CH]=CC(CF)OC=C + C[S]=O,277
C-S,C=COC(C=C[S]=O)CF + methyl radical ([CH3]),216
C-C,C=CO[CH]C=CS(C)=O + [CH2]F,309
C-F,[CH2]C(C=CS(C)=O)OC=C + fluorine atom ([F]),473
C-H,[CH]=COC(C=CS(C)=O)CF + hydrogen atom ([H]),477
C-H,C=[C]OC(C=CS(C)=O)CF + hydrogen atom ([H]),462
C-H,C=CO[C](C=CS(C)=O)CF + hydrogen atom ([H]),345
C-H,C=COC([C]=CS(C)=O)CF + hydrogen atom ([H]),458
C-H,C=COC(C=[C]S(C)=O)CF + hydrogen atom ([H]),465
C-H,[CH2]S(=O)C=CC(CF)OC=C + hydrogen atom ([H]),428
C-H,C=COC([CH]F)C=CS(C)=O + hydrogen atom ([H]),424

C=COC(C=CS(C)=O)c1ccccc1

bond,radicals formed,bond dissociation enthalpy (kJ/mol)
C-O,vinyl radical ([CH]=C) + CS(=O)C=CC([O])c1ccccc1,426
C-O,C=C[O] + CS(=O)C=C[CH]c1ccccc1,196
C-C,C=CO[CH]c1ccccc1 + [CH]=CS(C)=O,366
C-S,[CH]=CC(OC=C)c1ccccc1 + C[S]=O,277
C-S,C=COC(C=C[S]=O)c1ccccc1 + methyl radical ([CH3]),214
C-C,C=CO[CH]C=CS(C)=O + phenyl radical ([c]1ccccc1),356
C-H,[CH]=COC(C=CS(C)=O)c1ccccc1 + hydrogen atom ([H]),471
C-H,C=[C]OC(C=CS(C)=O)c1ccccc1 + hydrogen atom ([H]),457
C-H,C=CO[C](C=CS(C)=O)c1ccccc1 + hydrogen atom ([H]),335
C-H,C=COC([C]=CS(C)=O)c1ccccc1 + hydrogen atom ([H]),465
C-H,C=COC(C=[C]S(C)=O)c1ccccc1 + hydrogen atom ([H]),456
C-H,[CH2]S(=O)C=CC(OC=C)c1ccccc1 + hydrogen atom ([H]),428
C-H,C=COC(C=CS(C)=O)c1[c]cccc1 + hydrogen atom ([H]),474
C-H,C=COC(C=CS(C)=O)c1c[c]ccc1 + hydrogen atom ([H]),471
C-H,C=COC(C=CS(C)=O)c1cc[c]cc1 + hydrogen atom ([H]),473

C=COC(C=C[SiH3])C(=O)OC

bond,radicals formed,bond dissociation enthalpy (kJ/mol)
C-O,vinyl radical ([CH]=C) + COC(=O)C([O])C=C[SiH3],428
C-O,C=C[O] + COC(=O)[CH]C=C[SiH3],189
C-C,C=CO[CH]C(=O)OC + [CH]=C[SiH3],370
C-Si,[CH]=CC(OC=C)C(=O)OC + [SiH3],411
C-C,C=CO[CH]C=C[SiH3] + CO[C]=O,303
C-O,C=COC([C]=O)C=C[SiH3] + methoxy radical (C[O]),415
C-H,[CH]=COC(C=C[SiH3])C(=O)OC + hydrogen atom ([H]),471
C-H,C=[C]OC(C=C[SiH3])C(=O)OC + hydrogen atom ([H]),459
C-H,C=CO[C](C=C[SiH3])C(=O)OC + hydrogen atom ([H]),331
C-H,C=COC([C]=C[SiH3])C(=O)OC + hydrogen atom ([H]),453
C-H,C=COC(C=[C][SiH3])C(=O)OC + hydrogen atom ([H]),435
Si-H,C=COC(C=C[SiH2])C(=O)OC + hydrogen atom ([H]),377
C-H,[CH2]OC(=O)C(C=C[SiH3])OC=C + hydrogen atom ([H]),418

C=COC(C=C[SiH3])CC(=O)O

bond,radicals formed,bond dissociation enthalpy (kJ/mol)
C-O,vinyl radical ([CH]=C) + [O]C(C=C[SiH3])CC(=O)O,425
C-O,C=C[O] + O=C(O)C[CH]C=C[SiH3],214
C-C,C=CO[CH]CC(=O)O + [CH]=C[SiH3],402
C-Si,[CH]=CC(CC(=O)O)OC=C + [SiH3],410
C-C,C=CO[CH]C=C[SiH3] + [CH2]C(=O)O,287
C-C,[CH2]C(C=C[SiH3])OC=C + O=[C]O,393
C-O,C=COC(C=C[SiH3])C[C]=O + hydroxyl radical ([OH]),459
C-H,[CH]=COC(C=C[SiH3])CC(=O)O + hydrogen atom ([H]),473
C-H,C=[C]OC(C=C[SiH3])CC(=O)O + hydrogen atom ([H]),461
C-H,C=CO[C](C=C[SiH3])CC(=O)O + hydrogen atom ([H]),351
C-H,C=COC([C]=C[SiH3])CC(=O)O + hydrogen atom ([H]),446
C-H,C=COC(C=[C][SiH3])CC(=O)O + hydrogen atom ([H]),435
Si-H,C=COC(C=C[SiH2])CC(=O)O + hydrogen atom ([H]),378
C-H,C=COC([CH]C(=O)O)C=C[SiH3] + hydrogen atom ([H]),400
O-H,C=COC(C=C[SiH3])CC([O])=O + hydrogen atom ([H]),460